Computed bond dissociation enthalpy by substituent (gas phase, 298.15 K, ±0.02 eV)

| substituent | molecule | product | bond dissociation enthalpy (eV) |
| --- | --- | --- | --- |
| methyl | CCNC(=O)NCC(C)C | CCNC(=O)N[CH]C(C)C + [H] | 4.048 |
| ethynyl | C#CCNC(=O)NCC(C)C | C#CCNC(=O)N[CH]C(C)C + [H] | 4.067 |
| cyano | CC(C)CNC(=O)NCC#N | CC(C)[CH]NC(=O)NCC#N + [H] | 4.070 |
| methoxycarbonyl | COC(=O)CNC(=O)NCC(C)C | COC(=O)CNC(=O)N[CH]C(C)C + [H] | 4.078 |
| carboxy | CC(C)CNC(=O)NCC(=O)O | CC(C)[CH]NC(=O)NCC(=O)O + [H] | 4.079 |
| aminomethyl | CC(C)CNC(=O)NCCN | CC(C)[CH]NC(=O)NCCN + [H] | 4.099 |
| carbamoyl | CC(C)CNC(=O)NCC(N)=O | CC(C)[CH]NC(=O)NCC(N)=O + [H] | 4.103 |
| dimethylamino | CC(C)CNC(=O)NCN(C)C | CC(C)[CH]NC(=O)NCN(C)C + [H] | 4.105 |
| methylthio | CSCNC(=O)NCC(C)C | CSCNC(=O)N[CH]C(C)C + [H] | 4.107 |
| methylsulfonyl | CC(C)CNC(=O)NCS(C)(=O)=O | CC(C)[CH]NC(=O)NCS(C)(=O)=O + [H] | 4.108 |
| ethyl | CCCNC(=O)NCC(C)C | CCCNC(=O)N[CH]C(C)C + [H] | 4.108 |
| mercapto | CC(C)CNC(=O)NCS | CC(C)[CH]NC(=O)NCS + [H] | 4.187 |

| substituent | molecule | product | bond dissociation enthalpy (eV) |
| --- | --- | --- | --- |
| methylsulfonyl | CS(=O)(=O)C1CN(Cc2ccccc2)CCO1 | CS(=O)(=O)C1[CH]N(Cc2ccccc2)CCO1 + [H] | 3.913 |
| mercapto | SC1CN(Cc2ccccc2)CCO1 | SC1[CH]N(Cc2ccccc2)CCO1 + [H] | 4.002 |
| tert-butyl | CC(C)(C)C1CN(Cc2ccccc2)CCO1 | CC(C)(C)C1[CH]N(Cc2ccccc2)CCO1 + [H] | 4.014 |
| cyano | N#CC1CN(Cc2ccccc2)CCO1 | N#CC1[CH]N(Cc2ccccc2)CCO1 + [H] | 4.024 |
| acetyl | CC(=O)C1CN(Cc2ccccc2)CCO1 | CC(=O)C1[CH]N(Cc2ccccc2)CCO1 + [H] | 4.027 |
| aminomethyl | NCC1CN(Cc2ccccc2)CCO1 | NCC1[CH]N(Cc2ccccc2)CCO1 + [H] | 4.034 |
| ethyl | CCC1CN(Cc2ccccc2)CCO1 | CCC1[CH]N(Cc2ccccc2)CCO1 + [H] | 4.043 |
| carbamoyl | NC(=O)C1CN(Cc2ccccc2)CCO1 | NC(=O)C1[CH]N(Cc2ccccc2)CCO1 + [H] | 4.048 |
| ethynyl | C#CC1CN(Cc2ccccc2)CCO1 | C#CC1[CH]N(Cc2ccccc2)CCO1 + [H] | 4.079 |
| hydroxymethyl | OCC1CN(Cc2ccccc2)CCO1 | OCC1[CH]N(Cc2ccccc2)CCO1 + [H] | 4.089 |
| acetamido | CC(=O)NC1CN(Cc2ccccc2)CCO1 | CC(=O)NC1[CH]N(Cc2ccccc2)CCO1 + [H] | 4.096 |
| vinyl | C=CC1CN(Cc2ccccc2)CCO1 | C=CC1[CH]N(Cc2ccccc2)CCO1 + [H] | 4.104 |

| substituent | molecule | product | bond dissociation enthalpy (eV) |
| --- | --- | --- | --- |
| benzyl | C[Si](C)(C)C(O)CCc1ccccc1 | C[Si](C)(C)[CH]CCc1ccccc1 + [OH] | 3.794 |
| dimethylphosphino | CP(C)CC(O)[Si](C)(C)C | CP(C)C[CH][Si](C)(C)C + [OH] | 3.812 |
| ethyl | CCCC(O)[Si](C)(C)C | CCC[CH][Si](C)(C)C + [OH] | 3.857 |
| fluoromethyl | C[Si](C)(C)C(O)CCF | C[Si](C)(C)[CH]CCF + [OH] | 3.885 |
| cyanomethyl | C[Si](C)(C)C(O)CCC#N | C[Si](C)(C)[CH]CCC#N + [OH] | 3.890 |
| cyclopropyl | C[Si](C)(C)C(O)CC1CC1 | C[Si](C)(C)[CH]CC1CC1 + [OH] | 3.896 |
| 4-pyridyl | C[Si](C)(C)C(O)Cc1ccncc1 | C[Si](C)(C)[CH]Cc1ccncc1 + [OH] | 3.908 |
| ethynyl | C#CCC(O)[Si](C)(C)C | C#CC[CH][Si](C)(C)C + [OH] | 3.926 |
| vinyl | C=CCC(O)[Si](C)(C)C | C=CC[CH][Si](C)(C)C + [OH] | 3.934 |
| acetoxy | CC(=O)OCC(O)[Si](C)(C)C | CC(=O)OC[CH][Si](C)(C)C + [OH] | 3.937 |
| acetamido | CC(=O)NCC(O)[Si](C)(C)C | CC(=O)NC[CH][Si](C)(C)C + [OH] | 3.939 |
| carboxy | C[Si](C)(C)C(O)CC(=O)O | C[Si](C)(C)[CH]CC(=O)O + [OH] | 3.962 |